Conformers, calculated (gas phase, atoms numbered as in the SMILES, hydrogens last, from a machine-learned potential, ±0.1 kcal/mol)

**O=[N+]([O-])c1ccc(S)o1**

conformer: shape, energy above the lowest (kcal/mol)
- 1: O1-N2-C4-C5 178°; C6-C7-S8-H12 -122°, 0.00
- 2: O1-N2-C4-C5 1°; C6-C7-S8-H12 0°, 1.12

**OB(O)c1ccc(-c2ccc(C(F)(F)F)cc2)o1**

- 1: H19-O1-B2-O3 -180°; O1-B2-O3-H20 0°; O1-B2-C4-C5 -179°; C6-C7-C8-C9 -176°; C10-C11-C12-F13 -147°, 0.00
- 2: H19-O1-B2-O3 0°; O1-B2-O3-H20 -180°; O1-B2-C4-C5 -179°; C6-C7-C8-C9 -178°; C10-C11-C12-F13 -146°, 2.03
- 3: H19-O1-B2-O3 -180°; O1-B2-O3-H20 -180°; O1-B2-C4-C5 -177°; C6-C7-C8-C9 -179°; C10-C11-C12-F13 -148°, 2.43